Distorted molecules: calculated positions (Å) and forces (eV/Å, ±0.009); atoms in the order of the SMILES, hydrogens last

CC#C[C@@H]1CC[C@@H](C(C)(C)C)C1

Energy above the relaxed shape: 0.158 eV

32
positions, forces
C 4.476 0.803 -2.983 -0.010 0.011 -0.011
C 3.294 0.806 -2.126 0.018 -0.004 -0.004
C 2.317 0.814 -1.417 -0.022 0.020 0.013
C 1.149 0.806 -0.542 0.079 -0.103 0.020
C 1.449 1.081 0.934 -0.023 -0.004 -0.008
C 0.132 0.707 1.608 0.033 0.016 -0.009
C -0.369 -0.544 0.851 0.046 -0.071 -0.001
C -1.901 -0.636 0.700 -0.024 -0.010 0.010
C -2.464 0.481 -0.178 -0.019 -0.007 -0.031
C -2.262 -1.986 0.080 0.004 -0.015 -0.003
C -2.545 -0.556 2.085 0.004 -0.001 -0.020
C 0.420 -0.547 -0.484 1.600 -1.696 0.035
H 4.650 1.793 -3.401 0.004 0.000 -0.005
H 4.357 0.103 -3.808 -0.006 -0.003 0.001
H 5.361 0.514 -2.420 0.010 -0.004 0.009
H 0.443 1.567 -0.889 -0.017 -0.015 -0.003
H 1.759 2.108 1.117 0.001 0.013 0.006
H 2.255 0.420 1.259 0.003 -0.004 -0.001
H 0.240 0.527 2.677 -0.009 0.000 -0.008
H -0.574 1.531 1.489 0.002 -0.002 0.006
H -0.072 -1.427 1.424 -0.009 0.013 0.000
H -2.277 1.467 0.246 0.004 0.014 0.009
H -3.544 0.365 -0.276 0.016 -0.002 0.003
H -2.039 0.457 -1.183 -0.004 -0.001 0.007
H -1.850 -2.091 -0.924 0.001 -0.001 0.001
H -3.346 -2.096 0.009 0.013 0.007 0.002
H -1.878 -2.806 0.689 -0.008 0.014 -0.003
H -2.154 -1.337 2.738 0.001 -0.007 0.005
H -3.626 -0.688 2.008 0.005 0.004 0.004
H -2.359 0.408 2.559 0.002 0.008 0.003
H -0.209 -0.703 -1.359 0.074 -0.073 0.007
H 1.240 -1.423 -0.483 -1.769 1.903 -0.036

Bond to hydrogen, length, relaxed length, force on H away from its neighbour:
C1–H13 1.089 1.089 0.003
C1–H14 1.088 1.088 0.002
C1–H15 1.088 1.088 0.014
C4–H16 1.095 1.095 0.001
C5–H17 1.088 1.088 0.014
C5–H18 1.092 1.092 0.004
C6–H19 1.089 1.089 -0.009
C6–H20 1.092 1.092 -0.003
C7–H21 1.094 1.094 -0.013
C9–H22 1.089 1.089 0.017
C9–H23 1.091 1.091 -0.016
C9–H24 1.091 1.091 -0.008
C10–H25 1.090 1.090 0.000
C10–H26 1.092 1.092 -0.014
C10–H27 1.091 1.091 -0.015
C11–H28 1.091 1.091 0.008
C11–H29 1.092 1.092 -0.006
C11–H30 1.090 1.090 0.009
C12–H31 1.089 1.089 -0.038
C12–H32 1.200 1.091 -2.598

CC#CC[C@@H](CN)C(N)=O

Energy above the relaxed shape: 3.102 eV

22
positions, forces
C -1.440 1.516 -3.544 -1.745 4.643 6.946
C -1.370 0.816 -2.143 -0.355 12.015 -20.551
C -1.381 0.261 -1.232 -0.082 -12.284 20.843
C -1.377 -0.484 0.156 1.699 -1.102 -3.579
C 0.096 -0.665 0.665 -0.996 -1.594 -4.236
C 0.756 0.612 0.918 -0.269 3.688 0.538
N 2.208 0.563 1.018 -0.259 -3.850 -4.249
C 0.117 -1.648 1.729 0.025 -2.190 3.298
N 1.371 -1.843 2.315 -2.845 -0.938 -0.166
O -0.876 -2.297 2.129 1.711 1.215 -0.882
H -0.788 2.440 -3.436 -0.382 -1.329 -0.590
H -1.123 0.842 -4.169 1.404 -3.108 -4.037
H -2.470 1.982 -3.663 1.163 -1.213 -0.262
H -1.896 0.118 0.831 -1.200 0.524 1.148
H -1.771 -1.549 0.024 0.077 1.851 0.378
H 0.623 -1.244 -0.193 -0.540 1.069 0.981
H 0.404 1.441 0.170 0.444 -1.644 1.066
H 0.371 0.943 1.900 0.200 0.153 -0.229
H 2.546 0.341 -0.024 -0.473 0.921 3.172
H 2.624 1.360 1.356 0.921 2.273 0.581
H 1.273 -2.390 3.166 0.686 0.344 -0.348
H 2.093 -1.209 2.073 0.814 0.558 0.180

Bond to hydrogen, length, relaxed length, force on H away from its neighbour:
C1–H11 1.136 1.089 -1.356
C1–H12 0.972 1.087 5.207
C1–H13 1.137 1.088 -1.524
C4–H14 1.043 1.092 1.643
C4–H15 1.143 1.087 -1.795
C5–H16 1.162 1.096 -1.503
C6–H17 1.171 1.092 -1.979
C6–H18 1.105 1.092 -0.227
N7–H19 1.118 1.014 -3.283
N7–H20 0.960 1.010 2.489
N9–H21 1.016 1.003 -0.543
N9–H22 0.991 1.011 0.906